## Vibrations, computed (isolated molecules, harmonic)

### CS[C@@H]1CC[C@H]1O[C@H]1CCC[C@@H]2C[C@@H]2C1, C13H22OS

Frequencies (harmonic, cm-1): 30, 39, 69, 93, 101, 147, 158, 169, 189, 219, 258, 278, 306, 316, 349, 397, 398, 432, 476, 502, 543, 590, 698, 734, 745, 770, 783, 817, 829, 852, 874, 889, 914, 928, 936, 946, 967, 977, 982, 1006, 1011, 1044, 1050, 1054, 1072, 1082, 1096, 1102, 1122, 1141, 1165, 1178, 1183, 1211, 1224, 1238, 1241, 1252, 1254, 1255, 1262, 1269, 1292, 1318, 1344, 1352, 1359, 1366, 1387, 1399, 1403, 1421, 1425, 1446, 1474, 1478, 1485, 1489, 1492, 1494, 1503, 1506, 1512, 2975, 3022, 3023, 3025, 3033, 3039, 3043, 3061, 3067, 3068, 3073, 3076, 3076, 3082, 3130, 3132, 3132, 3140, 3146, 3147, 3155, 3225
Zero-point energy: 207.3 kcal/mol
Entropy at 298.15 K (vibrations below 60 cm^-1 counted as 60): 517.3 J/(mol K)
Rotational constants (GHz): 0.808, 0.363, 0.308

### CC(=O)CC1(C)OCCO1, C7H12O3

Frequencies (harmonic, cm-1): 38, 44, 106, 150, 155, 226, 236, 294, 336, 386, 423, 461, 538, 578, 640, 687, 787, 828, 897, 916, 926, 951, 968, 997, 1041, 1087, 1100, 1129, 1151, 1162, 1226, 1241, 1258, 1272, 1298, 1337, 1374, 1391, 1393, 1425, 1469, 1479, 1484, 1491, 1496, 1518, 1526, 1769, 3025, 3039, 3044, 3058, 3065, 3118, 3128, 3130, 3135, 3142, 3158, 3167
Zero-point energy: 117.1 kcal/mol
Entropy at 298.15 K (vibrations below 60 cm^-1 counted as 60): 420.6 J/(mol K)
Rotational constants (GHz): 2.399, 0.970, 0.850

### CC(=O)[C@@H](OCN(C)[C@H]1[C@@H]2CCC[C@@H]21)c1noc2cncc(C)c12, C18H23N3O3

Frequencies (harmonic, cm-1): 27, 42, 50, 54, 60, 71, 85, 105, 130, 143, 152, 169, 175, 190, 224, 230, 232, 238, 255, 272, 299, 309, 322, 354, 369, 429, 433, 474, 494, 503, 512, 523, 586, 599, 614, 626, 638, 653, 670, 699, 779, 788, 810, 852, 859, 866, 872, 879, 889, 912, 922, 940, 945, 951, 982, 990, 996, 1002, 1024, 1041, 1054, 1067, 1068, 1076, 1092, 1102, 1105, 1110, 1118, 1143, 1159, 1163, 1189, 1198, 1210, 1215, 1240, 1266, 1270, 1298, 1308, 1315, 1318, 1321, 1334, 1338, 1341, 1349, 1359, 1370, 1396, 1407, 1420, 1433, 1435, 1450, 1466, 1474, 1477, 1490, 1494, 1495, 1498, 1513, 1514, 1516, 1518, 1522, 1552, 1635, 1650, 1781, 2982, 2994, 3027, 3038, 3041, 3046, 3051, 3054, 3082, 3084, 3085, 3092, 3098, 3108, 3112, 3123, 3127, 3129, 3167, 3170, 3180, 3189, 3196
Zero-point energy: 246.1 kcal/mol
Entropy at 298.15 K (vibrations below 60 cm^-1 counted as 60): 653.7 J/(mol K)
Rotational constants (GHz): 0.295, 0.249, 0.176

### O=C(O)C=C=CC1CCC1, C8H10O2

Frequencies (harmonic, cm-1): 40, 52, 56, 132, 158, 200, 335, 375, 388, 490, 574, 589, 638, 678, 694, 763, 796, 825, 888, 899, 914, 939, 956, 970, 1035, 1070, 1121, 1153, 1201, 1206, 1247, 1257, 1261, 1275, 1277, 1293, 1366, 1384, 1438, 1484, 1492, 1518, 1794, 2015, 3050, 3064, 3067, 3071, 3122, 3127, 3139, 3144, 3196, 3780
Zero-point energy: 102.9 kcal/mol
Entropy at 298.15 K (vibrations below 60 cm^-1 counted as 60): 417.4 J/(mol K)
Rotational constants (GHz): 2.889, 0.634, 0.601

### COP(=O)(Cc1ccc(F)cc1)OC, C9H12FO3P

Frequencies (harmonic, cm-1): 33, 42, 53, 78, 87, 104, 122, 146, 176, 228, 235, 276, 320, 351, 404, 420, 425, 468, 498, 508, 567, 644, 712, 748, 764, 827, 830, 844, 852, 862, 886, 958, 978, 1036, 1084, 1102, 1106, 1143, 1180, 1189, 1193, 1211, 1215, 1219, 1266, 1273, 1296, 1321, 1338, 1448, 1458, 1480, 1483, 1508, 1508, 1518, 1519, 1553, 1643, 1660, 3055, 3056, 3064, 3124, 3139, 3142, 3165, 3171, 3184, 3195, 3216, 3218
Zero-point energy: 127.4 kcal/mol
Entropy at 298.15 K (vibrations below 60 cm^-1 counted as 60): 514.3 J/(mol K)
Rotational constants (GHz): 1.584, 0.316, 0.312

### C=C(C)CC[C@@H](Cl)C(=C)C, C9H15Cl

Frequencies (harmonic, cm-1): 39, 54, 78, 93, 143, 180, 193, 217, 231, 323, 361, 397, 414, 431, 493, 531, 558, 693, 719, 751, 790, 825, 895, 916, 928, 939, 975, 1000, 1023, 1032, 1065, 1070, 1086, 1115, 1182, 1219, 1262, 1309, 1324, 1353, 1366, 1385, 1416, 1418, 1452, 1459, 1478, 1485, 1492, 1500, 1503, 1512, 1701, 1704, 3026, 3028, 3036, 3060, 3082, 3086, 3099, 3101, 3113, 3127, 3134, 3140, 3144, 3230, 3234
Zero-point energy: 136.8 kcal/mol
Entropy at 298.15 K (vibrations below 60 cm^-1 counted as 60): 456.0 J/(mol K)
Rotational constants (GHz): 1.480, 0.743, 0.611